## Isomers, calculated (isolated molecules, 298.15 K)

### C10H17NO2 (±2 kJ/mol)

isomer	relative enthalpy (kJ/mol)
CC(=O)N1CC[C@@H](C(C)C)CC1=O	47
CC(C)(C)N1CC[C@@H](C=O)CC1=O	121
CC(C)(C)[C@@H]1CCN(C=O)C(=O)C1	55
CC(C)[C@@H]1C(=O)NC(=O)[C@H]1C(C)C	0
CC(C)[C@@H]1C[C@H](C(N)=O)CCC1=O	49

### C17H26N2O (±4 kJ/mol)

isomer	relative enthalpy (kJ/mol)
CN[C@@H]1CCCc2ccc(C[C@@H]3CCC[C@H]3NO)cc21	172
CN(C)[C@@H]1CC[C@@H](Oc2ccccc2)[C@@H]2NCCC[C@H]21	92
CC(C)c1nccnc1C[C@@H]1CC[C@H]2CCCO[C@@H]2C1	26
OCC[C@@]12CCC[C@@H]1CCN[C@H]2NCc1ccccc1	76
CCc1ccnc(O[C@@H]2CCC[C@@H]3CCCCC[C@H]32)n1	0
c1cnnc(OC[C@@]23CCCCCC[C@@H]2CCCC3)c1	165

### C5H9NO4 (±0.8 kJ/mol)

isomer	relative enthalpy (kJ/mol)
CO[C@@H]1C[C@H]([N+](=O)[O-])CO1	4
CO[C@@H]1C[C@@H]([N+](=O)[O-])CO1	0

### C7H11NO3 (±2 kJ/mol)

isomer	relative enthalpy (kJ/mol)
N#CC[C@@H](O)CC(=O)CCO	86
CC(=O)[C@@](O)(C#N)CCCO	108
C=C(C)CC(=O)NCC(=O)O	0

### C18H30N2O3S (±1.4 kJ/mol)

isomer	relative enthalpy (kJ/mol)
CCN1COC[C@@H](S[C@H](C[C@@H](O)c2ccccc2)OCCNC)C1	37
CCN1COC[C@@H](S[C@@H](C[C@H](O)c2ccccc2)OCCNC)C1	7
CCN1COC[C@@H](S[C@H](C[C@H](O)c2ccccc2)OCCNC)C1	0
CCN1COC[C@@H](S[C@@H](C[C@@H](O)c2ccccc2)OCCNC)C1	34

### C12H11NO2 (±3 kJ/mol)

isomer	relative enthalpy (kJ/mol)
C=C(C)C#CCc1ccc([N+](=O)[O-])cc1	303
C=C(C)CC#Cc1ccc([N+](=O)[O-])cc1	301
O/N=C(/Cc1ccccc1)c1ccco1	54
COc1ccc(C(=C=O)CCC#N)cc1	0
COc1ccc(CC(=C=O)CC#N)cc1	10

### C10H18N2O5S2 (±1.2 kJ/mol)

isomer	relative enthalpy (kJ/mol)
C=C[C@@]1(S(N)(=O)=O)CC[C@@H](C(=O)OCNO)CSC1	0
C=C[C@@]1(S(N)(=O)=O)CC[C@H](C(=O)OCNO)CSC1	1

### C7H6F3N (±2 kJ/mol)

isomer	relative enthalpy (kJ/mol)
Cc1ncccc1C(F)(F)F	24
C#CCC[C@@H](C#N)C(F)(F)F	214
Nc1cccc(C(F)(F)F)c1	3
Cc1ccnc(C(F)(F)F)c1	25
Cc1ccc(C(F)(F)F)nc1	27
Cc1cncc(C(F)(F)F)c1	30
Nc1ccc(C(F)(F)F)cc1	0
C=Cc1ccc(C(F)(F)F)[nH]1	86
Cc1cnccc1C(F)(F)F	31
Nc1ccccc1C(F)(F)F	3
Cc1ccncc1C(F)(F)F	29
Cc1cccnc1C(F)(F)F	34